## Reaction energies (computed, isolated molecules, 298.15 K, ±0.6 to 1.2 kcal/mol)

reaction: reaction enthalpy (kcal/mol)
C#Cc1[nH]c(C#N)c2c1SC(Cc1ncn[nH]1)C2N(C)C + OO (hydrogen peroxide) ⇌ C#Cc1[nH]c(C#N)c2c1S(=O)C(Cc1ncn[nH]1)C2N(C)C + O (water): -49.2
C#Cc1[nH]c(C#N)c2c1SC(Cc1ncn[nH]1)C2N(C)C + ClCl (chlorine) ⇌ C#Cc1[nH]c(C#N)c2c1SC(Cc1ncn[nH]1)C2N(C)CCl + Cl (hydrogen chloride): -29.2
C#Cc1[nH]c(C#N)c2c1SC(Cc1ncn[nH]1)C2N(C)C + ClCl (chlorine) ⇌ C#Cc1[nH]c(C#N)c2c1SC(Cc1nc(Cl)n[nH]1)C2N(C)C + Cl (hydrogen chloride): -27.2
C#Cc1[nH]c(C#N)c2c1SC(Cc1ncn[nH]1)C2N(C)C + C (methane) ⇌ C#C (acetylene) + Cc1[nH]c(C#N)c2c1SC(Cc1ncn[nH]1)C2N(C)C: 6.7
C#Cc1[nH]c(C#N)c2c1SC(Cc1ncn[nH]1)C2N(C)C + O[N+](=O)[O-] (nitric acid) ⇌ C#Cc1[nH]c(C#N)c2c1SC(Cc1nc([N+](=O)[O-])n[nH]1)C2N(C)C + O (water): -22.0
C#Cc1[nH]c(C#N)c2c1SC(Cc1ncn[nH]1)C2N(C)C + ClCl (chlorine) ⇌ C#Cc1[nH]c(C#N)c2c1SC(C(Cl)c1ncn[nH]1)C2N(C)C + Cl (hydrogen chloride): -25.3
C#Cc1[nH]c(C#N)c2c1SC(Cc1ncn[nH]1)C2N(C)C + [H][H] (hydrogen) ⇌ C=Cc1[nH]c(C#N)c2c1SC(Cc1ncn[nH]1)C2N(C)C: -43.2
C#Cc1[nH]c(C#N)c2c1SC(Cc1ncn[nH]1)C2N(C)C + O (water) ⇌ C#Cc1[nH]c(C(N)=O)c2c1SC(Cc1ncn[nH]1)C2N(C)C: -26.3
C#Cc1[nH]c(F)nc1Cl + [H][H] (hydrogen) ⇌ C=Cc1[nH]c(F)nc1Cl: -43.7